# Reaction energies, calculated (isolated molecules, 298.15 K, machine-learned potential, ±0.6 kcal/mol)

reaction: type; heat of reaction (kcal/mol); Gibbs energy of reaction (kcal/mol)
C1=CC(C2CC2)OOC1 + [H][H] -> CCCC1C=CCOO1: opening of the three-membered ring with hydrogen; -36.2; -28.6
C1=CC(C2CC2)OOC1 + BrBr -> BrC1COOC(C2CC2)C1Br: addition of bromine to the C=C bond; -29.4; -17.6
C1=CC(C2CCC2)OOC1 + [H][H] -> C1CC(C2CCCOO2)C1: hydrogenation of the C=C bond; -30.2; -21.2
C1=CC(C2CCC2)OOC1 + O -> OC1COOC(C2CCC2)C1: addition of water to the C=C bond; -10.7; 0.7
C1=CC(Cc2ccccc2)OOC1 + BrBr -> BrC1COOC(Cc2ccccc2)C1Br: addition of bromine to the C=C bond; -27.9; -15.4
C1=CC(Cc2ccccc2)OOC1 + Br -> BrC1CCOOC1Cc1ccccc1: addition of hydrogen bromide to the C=C bond; -19.1; -7.6